Enthalpies of homolysis, calculated (isolated molecules, 298.15 K, machine-learned potential, ±2 kJ/mol)

COCc1ccco1:

bond: radicals formed, enthalpy of homolysis (kJ/mol)
C-O: [CH3] + [O]Cc1ccco1, 353
C-O: C[O] + [CH2]c1ccco1, 288
C-C: [CH2]OC + [c]1ccco1, 449
C-H: [CH2]OCc1ccco1 + [H], 404
C-H: CO[CH]c1ccco1 + [H], 349
C-H: COCc1[c]cco1 + [H], 501
C-H: COCc1c[c]co1 + [H], 502
C-H: COCc1cc[c]o1 + [H], 501

COc1ccc(C#N)o1:

C-O: [CH3] + N#Cc1ccc([O])o1, 200
C-O: C[O] + N#Cc1cc[c]o1, 463
C-C: COc1cc[c]o1 + [C]#N, 588
C-H: [CH2]Oc1ccc(C#N)o1 + [H], 417
C-H: COc1[c]cc(C#N)o1 + [H], 508
C-H: COc1c[c]c(C#N)o1 + [H], 505

COc1ccc(CN)o1:

C-O: [CH3] + NCc1ccc([O])o1, 184
C-O: C[O] + NCc1cc[c]o1, 455
C-C: COc1cc[c]o1 + [CH2]N, 442
C-N: [CH2]c1ccc(OC)o1 + [NH2], 290
C-H: [CH2]Oc1ccc(CN)o1 + [H], 414
C-H: COc1[c]cc(CN)o1 + [H], 505
C-H: COc1c[c]c(CN)o1 + [H], 500
C-H: COc1ccc([CH]N)o1 + [H], 338
N-H: COc1ccc(C[NH])o1 + [H], 423

COc1ccc(Cl)o1:

C-O: [CH3] + [O]c1ccc(Cl)o1, 183
C-O: C[O] + Clc1cc[c]o1, 457
C-Cl: COc1cc[c]o1 + [Cl], 425
C-H: [CH2]Oc1ccc(Cl)o1 + [H], 415
C-H: COc1[c]cc(Cl)o1 + [H], 506
C-H: COc1c[c]c(Cl)o1 + [H], 506

COc1ccc(S)o1:

C-O: [CH3] + [O]c1ccc(S)o1, 181
C-O: C[O] + Sc1cc[c]o1, 456
C-S: COc1cc[c]o1 + [SH], 402
C-H: [CH2]Oc1ccc(S)o1 + [H], 415
C-H: COc1[c]cc(S)o1 + [H], 505
C-H: COc1c[c]c(S)o1 + [H], 502
S-H: COc1ccc([S])o1 + [H], 289

COc1ccc(SC)o1:

C-O: [CH3] + CSc1ccc([O])o1, 177
C-O: C[O] + CSc1cc[c]o1, 455
C-S: COc1cc[c]o1 + C[S], 398
C-S: COc1ccc([S])o1 + [CH3], 235
C-H: [CH2]Oc1ccc(SC)o1 + [H], 415
C-H: COc1[c]cc(SC)o1 + [H], 504
C-H: COc1c[c]c(SC)o1 + [H], 501
C-H: [CH2]Sc1ccc(OC)o1 + [H], 401